## Conformers, computed (isolated molecules, atoms numbered as in the SMILES, hydrogens last, ±0.1 kcal/mol)

### CCO/C=C/c1c(Cc2nnc[nH]2)cc(NC)c([N+](=O)[O-])c1O

conformer: shape | ΔE (kcal/mol)
- 1: C1-C2-O3-C4 -178°; C2-O3-C4-C5 -2°; C4-C5-C6-C7 -161°; C6-C7-C8-C9 59°; C7-C8-C9-N10 -144°; hydrogen bond N16-H···O20 1.82 Å; hydrogen bond O23-H···O21 1.60 Å | 0.00
- 2: C1-C2-O3-C4 180°; C2-O3-C4-C5 169°; C4-C5-C6-C7 -160°; C6-C7-C8-C9 79°; C7-C8-C9-N10 119°; hydrogen bond N16-H···O20 1.82 Å; hydrogen bond O23-H···O21 1.59 Å | 1.00
- 3: C1-C2-O3-C4 179°; C2-O3-C4-C5 2°; C4-C5-C6-C7 -55°; C6-C7-C8-C9 -81°; C7-C8-C9-N10 -110°; hydrogen bond N16-H···O20 1.83 Å; hydrogen bond O23-H···O21 1.62 Å | 1.41
- 4: C1-C2-O3-C4 -78°; C2-O3-C4-C5 -3°; C4-C5-C6-C7 48°; C6-C7-C8-C9 143°; C7-C8-C9-N10 102°; hydrogen bond N16-H···O21 1.83 Å; hydrogen bond O23-H···O20 1.62 Å | 2.26
- 5: C1-C2-O3-C4 -178°; C2-O3-C4-C5 -7°; C4-C5-C6-C7 57°; C6-C7-C8-C9 63°; C7-C8-C9-N10 72°; hydrogen bond N16-H···O21 1.83 Å; hydrogen bond O23-H···O20 1.63 Å | 2.70

### CC(=O)OC[C@H](C)C(F)(F)F

- 1: C1-C2-O4-C5 -178°; C2-O4-C5-C6 77°; O4-C5-C6-C7 -174°; C5-C6-C8-F9 177° | 0.00
- 2: C1-C2-O4-C5 -179°; C2-O4-C5-C6 178°; O4-C5-C6-C7 -64°; C5-C6-C8-F9 -58° | 0.18
- 3: C1-C2-O4-C5 180°; C2-O4-C5-C6 106°; O4-C5-C6-C7 -65°; C5-C6-C8-F9 62° | 0.54
- 4: C1-C2-O4-C5 -179°; C2-O4-C5-C6 -179°; O4-C5-C6-C7 55°; C5-C6-C8-F9 -170° | 0.66
- 5: C1-C2-O4-C5 179°; C2-O4-C5-C6 -101°; O4-C5-C6-C7 60°; C5-C6-C8-F9 71° | 0.67